# Calculated heats of reaction (isolated molecules, 298.15 K, ±0.6 kcal/mol)

reaction	type	ΔH (kcal/mol)	Gibbs energy of reaction (kcal/mol)
C=CCNC(=O)CC=O + C = C=CC + CNC(=O)CC=O	exchange of groups with methane	3.2	0.8
C=CCNC(=O)CC=O + CO = C=CCNC(=O)CC(O)OC	addition of methanol to the carbonyl group	-15.4	-1.8
C=CCNC(=O)CC=O + Cl = CC(Cl)CNC(=O)CC=O	addition of hydrogen chloride to the C=C bond	-19.1	-7.9
C=CCNC(=O)CC=O + O = O=CCC(=O)NCCCO	addition of water to the C=C bond	-10.1	1.3
C=CCNC(=O)CCC + C=CC=C = CCCC(=O)NCC1CC=CCC1	Diels-Alder reaction with 1,3-butadiene	-40.9	-25.6
C=CCNC(=O)CCC + Br = CCCC(=O)NCC(C)Br	addition of hydrogen bromide to the C=C bond	-22.0	-10.6
C=CCNC(=O)CCC + Br = CCCC(=O)NCCCBr	addition of hydrogen bromide to the C=C bond	-19.2	-7.8
C=CCNC(=O)CCC + ClCl = C=CCNC(=O)CC(C)Cl + Cl	chlorination of a saturated carbon	-31.5	-30.7
C=CCNC(=O)CCl + Br = O=C(CCl)NCCCBr	addition of hydrogen bromide to the C=C bond	-18.8	-7.2
C=CCNC(=O)CCl + Cl = O=C(CCl)NCCCCl	addition of hydrogen chloride to the C=C bond	-16.5	-5.2
C=CCNC(=O)CCl + BrBr = O=C(CCl)NCC(Br)CBr	addition of bromine to the C=C bond	-30.0	-17.9
C=CCNC(=O)CCl + Cl = CC(Cl)CNC(=O)CCl	addition of hydrogen chloride to the C=C bond	-19.3	-8.1
C=CCNC(=O)CF + C = C=CCNC=O + CCF	exchange of groups with methane	7.0	4.9
C=CCNC(=O)CF + C=CC=C = O=C(CF)NCC1CC=CCC1	Diels-Alder reaction with 1,3-butadiene	-40.8	-25.6
C=CCNC(=O)CF + ClCl = C=CC(Cl)NC(=O)CF + Cl	chlorination of a saturated carbon	-29.9	-29.1
C=CCNC(=O)CF + BrBr = O=C(CF)NCC(Br)CBr	addition of bromine to the C=C bond	-30.0	-18.1